**Calculated acidities of NCC1CCN1 (isolated molecules, 298.15 K, from a machine-learned potential, ±1.8 kJ/mol)**

| ion formed | atom | deprotonation enthalpy (kJ/mol) |
| --- | --- | --- |
| NCC1CC[N-]1 | N | 1625 |
| [NH-]CC1CCN1 | N | 1634 |